Computed bond dissociation enthalpy by substituent (gas phase, 298.15 K, machine-learned potential, ±2 kJ/mol)

substituent,molecule,product,bond dissociation enthalpy (kJ/mol)
vinyl,C=CCC(N)CC(C)C,C=C[CH]C(N)CC(C)C + [H],354
phenyl,CC(C)CC(N)Cc1ccccc1,CC(C)CC(N)[CH]c1ccccc1 + [H],373
ethynyl,C#CCC(N)CC(C)C,C#C[CH]C(N)CC(C)C + [H],376
amino,CC(C)CC(N)CN,CC(C)CC(N)[CH]N + [H],381
formyl,CC(C)CC(N)CC=O,CC(C)CC(N)[CH]C=O + [H],386
acetamido,CC(=O)NCC(N)CC(C)C,CC(=O)N[CH]C(N)CC(C)C + [H],389
cyano,CC(C)CC(N)CC#N,CC(C)CC(N)[CH]C#N + [H],392
dimethylamino,CC(C)CC(N)CN(C)C,CC(C)CC(N)[CH]N(C)C + [H],393
methylthio,CSCC(N)CC(C)C,CS[CH]C(N)CC(C)C + [H],395
acetyl,CC(=O)CC(N)CC(C)C,CC(=O)[CH]C(N)CC(C)C + [H],395
mercapto,CC(C)CC(N)CS,CC(C)CC(N)[CH]S + [H],395
hydroxy,CC(C)CC(N)CO,CC(C)CC(N)[CH]O + [H],396
methoxycarbonyl,COC(=O)CC(N)CC(C)C,COC(=O)[CH]C(N)CC(C)C + [H],396
methoxy,COCC(N)CC(C)C,CO[CH]C(N)CC(C)C + [H],402
carbamoyl,CC(C)CC(N)CC(N)=O,CC(C)CC(N)[CH]C(N)=O + [H],403
carboxy,CC(C)CC(N)CC(=O)O,CC(C)CC(N)[CH]C(=O)O + [H],404
nitro,CC(C)CC(N)C[N+](=O)[O-],CC(C)CC(N)[CH][N+](=O)[O-] + [H],404
chloro,CC(C)CC(N)CCl,CC(C)CC(N)[CH]Cl + [H],412
cyclopropyl,CC(C)CC(N)CC1CC1,CC(C)CC(N)[CH]C1CC1 + [H],412
tert-butyl,CC(C)CC(N)CC(C)(C)C,CC(C)CC(N)[CH]C(C)(C)C + [H],412
bromo,CC(C)CC(N)CBr,CC(C)CC(N)[CH]Br + [H],413
methyl,CCC(N)CC(C)C,C[CH]C(N)CC(C)C + [H],414
benzyl,CC(C)CC(N)CCc1ccccc1,CC(C)CC(N)[CH]Cc1ccccc1 + [H],415
ethyl,CCCC(N)CC(C)C,CC[CH]C(N)CC(C)C + [H],415
acetoxy,CC(=O)OCC(N)CC(C)C,CC(=O)O[CH]C(N)CC(C)C + [H],416
aminomethyl,CC(C)CC(N)CCN,CC(C)CC(N)[CH]CN + [H],416
isopropyl,CC(C)CC(N)CC(C)C,CC(C)[CH]C(N)CC(C)C + [H],416
methylsulfonyl,CC(C)CC(N)CS(C)(=O)=O,CC(C)CC(N)[CH]S(C)(=O)=O + [H],417
hydroxymethyl,CC(C)CC(N)CCO,CC(C)CC(N)[CH]CO + [H],419
fluoro,CC(C)CC(N)CF,CC(C)CC(N)[CH]F + [H],420
H,CC(C)CC(C)N,[CH2]C(N)CC(C)C + [H],427
trifluoromethyl,CC(C)CC(N)CC(F)(F)F,CC(C)CC(N)[CH]C(F)(F)F + [H],427